Computed bond dissociation enthalpy by substituent (isolated molecules, 298.15 K, from a machine-learned potential, ±0.6 kcal/mol)

substituent: molecule | product | bond dissociation enthalpy (kcal/mol)
fluoro: CCC(=O)NCF | CC[C]=O + [NH]CF | 94.4
chloro: CCC(=O)NCCl | CC[C]=O + [NH]CCl | 95.6
H: CCC(=O)NC | CC[C]=O + C[NH] | 95.7
carbamoyl: CCC(=O)NCC(N)=O | CC[C]=O + [NH]CC(N)=O | 95.8
methyl: CCNC(=O)CC | CC[NH] + CC[C]=O | 95.9
ethyl: CCCNC(=O)CC | CCC[NH] + CC[C]=O | 96.0
nitro: CCC(=O)NC[N+](=O)[O-] | CC[C]=O + [NH]C[N+](=O)[O-] | 96.0
tert-butyl: CCC(=O)NCC(C)(C)C | CC[C]=O + CC(C)(C)C[NH] | 96.0
ethynyl: C#CCNC(=O)CC | C#CC[NH] + CC[C]=O | 96.0
cyclopropyl: CCC(=O)NCC1CC1 | CC[C]=O + [NH]CC1CC1 | 96.1
isopropyl: CCC(=O)NCC(C)C | CC[C]=O + CC(C)C[NH] | 96.1
cyano: CCC(=O)NCC#N | CC[C]=O + N#CC[NH] | 96.2
mercapto: CCC(=O)NCS | CC[C]=O + [NH]CS | 96.2
vinyl: C=CCNC(=O)CC | C=CC[NH] + CC[C]=O | 96.2
amino: CCC(=O)NCN | CC[C]=O + [NH]CN | 96.3
methylthio: CCC(=O)NCSC | CC[C]=O + CSC[NH] | 96.3
bromo: CCC(=O)NCBr | CC[C]=O + [NH]CBr | 96.3
dimethylamino: CCC(=O)NCN(C)C | CC[C]=O + CN(C)C[NH] | 96.4
hydroxymethyl: CCC(=O)NCCO | CC[C]=O + [NH]CCO | 96.5
aminomethyl: CCC(=O)NCCN | CC[C]=O + [NH]CCN | 96.6
phenyl: CCC(=O)NCc1ccccc1 | CC[C]=O + [NH]Cc1ccccc1 | 96.6
carboxy: CCC(=O)NCC(=O)O | CC[C]=O + [NH]CC(=O)O | 96.6
methoxycarbonyl: CCC(=O)NCC(=O)OC | CC[C]=O + COC(=O)C[NH] | 96.6
methoxy: CCC(=O)NCOC | CC[C]=O + COC[NH] | 96.8
trifluoromethyl: CCC(=O)NCC(F)(F)F | CC[C]=O + [NH]CC(F)(F)F | 97.0
formyl: CCC(=O)NCC=O | CC[C]=O + [NH]CC=O | 97.2
hydroxy: CCC(=O)NCO | CC[C]=O + [NH]CO | 97.3
benzyl: CCC(=O)NCCc1ccccc1 | CC[C]=O + [NH]CCc1ccccc1 | 97.3
acetyl: CCC(=O)NCC(C)=O | CC[C]=O + CC(=O)C[NH] | 97.3
methylsulfonyl: CCC(=O)NCS(C)(=O)=O | CC[C]=O + CS(=O)(=O)C[NH] | 97.8
acetoxy: CCC(=O)NCOC(C)=O | CC[C]=O + CC(=O)OC[NH] | 98.5
acetamido: CCC(=O)NCNC(C)=O | CC[C]=O + CC(=O)NC[NH] | 98.8

dimethylphosphino: CP(C)c1ccc(-c2cccs2)cc1 | CP(C)c1[c]cc(-c2cccs2)cc1 + [H] | 111.4
methylthio: CSc1ccc(-c2cccs2)cc1 | CSc1[c]cc(-c2cccs2)cc1 + [H] | 112.2
H: c1ccc(-c2cccs2)cc1 | [c]1cccc(-c2cccs2)c1 + [H] | 112.3
4-aminophenyl: Nc1ccc(-c2ccc(-c3cccs3)cc2)cc1 | Nc1ccc(-c2[c]cc(-c3cccs3)cc2)cc1 + [H] | 112.3
cyano: N#Cc1ccc(-c2cccs2)cc1 | N#Cc1[c]cc(-c2cccs2)cc1 + [H] | 114.5
fluoro: Fc1ccc(-c2cccs2)cc1 | Fc1[c]cc(-c2cccs2)cc1 + [H] | 115.2

2-oxopropyl: CC(=O)CCc1cccc(S(C)(=O)=O)c1 | CC(=O)CCc1[c]c(S(C)(=O)=O)ccc1 + [H] | 113.9
allyl: C=CCCc1cccc(S(C)(=O)=O)c1 | C=CCCc1[c]c(S(C)(=O)=O)ccc1 + [H] | 113.9
trimethylsilyl: C[Si](C)(C)Cc1cccc(S(C)(=O)=O)c1 | C[Si](C)(C)Cc1[c]c(S(C)(=O)=O)ccc1 + [H] | 114.1
H: Cc1cccc(S(C)(=O)=O)c1 | Cc1[c]c(S(C)(=O)=O)ccc1 + [H] | 114.2
ethyl: CCCc1cccc(S(C)(=O)=O)c1 | CCCc1[c]c(S(C)(=O)=O)ccc1 + [H] | 114.2
oxiranyl: CS(=O)(=O)c1cccc(CC2CO2)c1 | CS(=O)(=O)c1[c]c(CC2CO2)ccc1 + [H] | 114.2
chloromethyl: CS(=O)(=O)c1cccc(CCCl)c1 | CS(=O)(=O)c1[c]c(CCCl)ccc1 + [H] | 114.3